Tautomers, computed (isolated molecules, 298.15 K, ±0.3 kcal/mol)

tautomer A: tautomer B; ΔH (A to B) (kcal/mol); ΔG (A to B) (kcal/mol)
C#CCN=C(S)NCl: C#CCNC(=S)NCl; -13.6; -13.5
C#CCNC(S)=NCl: C#CCNC(=S)NCl; -5.5; -5.6
C=CCN=C(N)S: C=CCNC(N)=S; -11.0; -11.0
C=CCNC(=N)S: C=CCNC(N)=S; -11.6; -10.8
CC=NC(=S)NCF: C=CNC(=S)NCF; 0.6; 1.1
C=CNC(S)=NCF: C=CNC(=S)NCF; -10.9; -10.8
CC=NC(S)=NCF: C=CNC(=S)NCF; -10.3; -9.4
C=CN=C(S)NCF: C=CNC(=S)NCF; -11.1; -10.6
CC=NC(=S)NCl: C=CNC(=S)NCl; -3.0; -2.1
C=CN=C(S)NCl: C=CNC(=S)NCl; -12.2; -11.6
CC=NC(S)=NCl: C=CNC(=S)NCl; -2.2; -1.9
C=CNC(S)=NCl: C=CNC(=S)NCl; -5.2; -4.2